Conformers, calculated (gas phase, atoms numbered as in the SMILES, hydrogens last, machine-learned potential, ±0.4 kJ/mol)

**CCCN(C=O)Cc1ccc(C(F)(F)F)cc1**

conformer: shape | relative energy (kJ/mol)
1: C1-C2-C3-N4 -62°; C2-C3-N4-C5 107°; C3-N4-C5-O6 -178°; C3-N4-C7-C8 86°; N4-C7-C8-C9 57° | 0.0
2: C1-C2-C3-N4 62°; C2-C3-N4-C5 -111°; C3-N4-C5-O6 -175°; C3-N4-C7-C8 76°; N4-C7-C8-C9 70° | 1.2
3: C1-C2-C3-N4 -177°; C2-C3-N4-C5 -111°; C3-N4-C5-O6 -175°; C3-N4-C7-C8 75°; N4-C7-C8-C9 68° | 2.5
4: C1-C2-C3-N4 -177°; C2-C3-N4-C5 102°; C3-N4-C5-O6 -176°; C3-N4-C7-C8 82°; N4-C7-C8-C9 -126° | 3.0
5: C1-C2-C3-N4 61°; C2-C3-N4-C5 -107°; C3-N4-C5-O6 0°; C3-N4-C7-C8 64°; N4-C7-C8-C9 43° | 4.2

**CS(=O)(=O)c1c(C#COC(F)(F)F)cc(C(=O)O)nc1NN**

1: C1-S2-C5-C6 74°; C8-O9-C10-F11 62°; C14-C15-C16-O17 0°; C15-C16-O18-H27 0°; N19-C20-N21-N22 6°; hydrogen bond O18-H···N19 1.98 Å; hydrogen bond N21-H···O4 1.87 Å | 0.0
2: C1-S2-C5-C6 -74°; C8-O9-C10-F11 180°; C14-C15-C16-O17 0°; C15-C16-O18-H27 0°; N19-C20-N21-N22 -7°; hydrogen bond O18-H···N19 1.97 Å; hydrogen bond N21-H···O3 1.87 Å | 2.8
3: C1-S2-C5-C6 95°; C8-O9-C10-F11 180°; C14-C15-C16-O17 0°; C15-C16-O18-H27 0°; N19-C20-N21-N22 10°; hydrogen bond O18-H···N19 1.98 Å; hydrogen bond N21-H···O4 1.91 Å | 4.0
4: C1-S2-C5-C6 75°; C8-O9-C10-F11 -178°; C14-C15-C16-O17 -2°; C15-C16-O18-H27 -180°; N19-C20-N21-N22 8°; hydrogen bond N21-H···O3 1.89 Å | 9.1
5: C1-S2-C5-C6 -100°; C8-O9-C10-F11 -179°; C14-C15-C16-O17 1°; C15-C16-O18-H27 180°; N19-C20-N21-N22 -9°; hydrogen bond N21-H···O3 1.95 Å | 12.1

**CC(C)(C)CNS(=O)(=O)c1cccc(Br)c1**

1: C1-C2-C5-N6 58°; C2-C5-N6-S7 151°; C5-N6-S7-O8 176°; N6-S7-C10-C11 84° | 0.0
2: C1-C2-C5-N6 -57°; C2-C5-N6-S7 -151°; C5-N6-S7-O8 53°; N6-S7-C10-C11 96° | 0.2
3: C1-C2-C5-N6 63°; C2-C5-N6-S7 -145°; C5-N6-S7-O8 51°; N6-S7-C10-C11 91° | 0.3
4: C1-C2-C5-N6 62°; C2-C5-N6-S7 -141°; C5-N6-S7-O8 -164°; N6-S7-C10-C11 80° | 2.4
5: C1-C2-C5-N6 60°; C2-C5-N6-S7 151°; C5-N6-S7-O8 167°; N6-S7-C10-C11 112° | 2.6

**CSC[C@@H](N=O)SC**

1: C1-S2-C3-C4 92°; S2-C3-C4-N5 171°; C3-C4-N5-O6 -140°; C3-C4-S7-C8 170° | 0.0
2: C1-S2-C3-C4 76°; S2-C3-C4-N5 69°; C3-C4-N5-O6 25°; C3-C4-S7-C8 -56° | 0.2
3: C1-S2-C3-C4 -68°; S2-C3-C4-N5 83°; C3-C4-N5-O6 29°; C3-C4-S7-C8 -55° | 0.9
4: C1-S2-C3-C4 -54°; S2-C3-C4-N5 -170°; C3-C4-N5-O6 27°; C3-C4-S7-C8 -49° | 1.5
5: C1-S2-C3-C4 92°; S2-C3-C4-N5 168°; C3-C4-N5-O6 26°; C3-C4-S7-C8 -57° | 2.2

17
CSC[C@@H](N=O)SC conformer 1, 0.0 kJ/mol
C 2.127 -1.688 -0.830
S 2.075 -0.934 0.807
C 1.348 0.675 0.437
C -0.165 0.730 0.561
N -0.590 2.155 0.433
O -1.481 2.449 1.198
S -0.982 -0.087 -0.817
C -2.671 -0.099 -0.196
H 2.673 -2.622 -0.714
H 1.130 -1.897 -1.205
H 2.668 -1.048 -1.524
H 1.770 1.371 1.163
H 1.665 1.005 -0.552
H -0.521 0.325 1.510
H -3.279 -0.551 -0.976
H -2.740 -0.695 0.710
H -3.026 0.912 -0.006

17
CSC[C@@H](N=O)SC conformer 2, 0.2 kJ/mol
C 1.559 -0.545 2.509
S 0.049 -1.280 1.859
C -0.369 -0.040 0.614
C 0.498 -0.128 -0.621
N 0.284 -1.354 -1.467
O -0.819 -1.831 -1.346
S 0.295 1.224 -1.804
C -1.477 1.142 -2.119
H 1.882 -1.173 3.336
H 1.368 0.459 2.882
H 2.352 -0.521 1.764
H -1.409 -0.219 0.352
H -0.287 0.955 1.049
H 1.563 -0.122 -0.390
H -1.773 0.144 -2.435
H -1.661 1.840 -2.933
H -2.054 1.449 -1.250

17
CSC[C@@H](N=O)SC conformer 3, 0.9 kJ/mol
C 1.728 -0.127 2.167
S 1.481 -1.580 1.129
C 0.480 -0.904 -0.214
C -0.919 -0.495 0.200
N -1.048 0.867 0.818
O -0.213 1.654 0.433
S -2.134 -0.416 -1.140
C -1.312 0.706 -2.282
H 2.455 -0.419 2.921
H 2.127 0.700 1.585
H 0.810 0.179 2.663
H 0.411 -1.711 -0.942
H 0.998 -0.065 -0.676
H -1.351 -1.189 0.920
H -0.411 0.264 -2.698
H -1.077 1.654 -1.800
H -2.025 0.883 -3.083

17
CSC[C@@H](N=O)SC conformer 4, 1.5 kJ/mol
C 2.485 0.462 0.803
S 0.964 0.032 1.662
C 0.163 -0.986 0.415
C 0.003 -0.340 -0.948
N -0.876 -1.123 -1.889
O -1.703 -1.802 -1.327
S -0.720 1.308 -1.008
C -2.170 1.062 0.026
H 3.125 0.957 1.530
H 2.293 1.149 -0.019
H 2.992 -0.432 0.443
H 0.711 -1.922 0.291
H -0.814 -1.239 0.821
H 0.951 -0.239 -1.475
H -2.762 0.219 -0.325
H -2.759 1.971 -0.066
H -1.881 0.923 1.065

**CC/N=C(/COC)OC**

1: C1-C2-N3-C4 86°; N3-C4-C5-O6 117°; C4-C5-O6-C7 -66°; N3-C4-O8-C9 164° | 0.0
2: C1-C2-N3-C4 175°; N3-C4-C5-O6 -116°; C4-C5-O6-C7 67°; N3-C4-O8-C9 -168° | 0.0
3: C1-C2-N3-C4 170°; N3-C4-C5-O6 -118°; C4-C5-O6-C7 66°; N3-C4-O8-C9 -166° | 0.1
4: C1-C2-N3-C4 86°; N3-C4-C5-O6 -116°; C4-C5-O6-C7 67°; N3-C4-O8-C9 -168° | 1.3
5: C1-C2-N3-C4 -178°; N3-C4-C5-O6 118°; C4-C5-O6-C7 -179°; N3-C4-O8-C9 178° | 5.7

**CC/N=C(\COC)OC**

1: C1-C2-N3-C4 109°; N3-C4-C5-O6 -59°; C4-C5-O6-C7 -66°; N3-C4-O8-C9 -1° | 0.0
2: C1-C2-N3-C4 -149°; N3-C4-C5-O6 -52°; C4-C5-O6-C7 -63°; N3-C4-O8-C9 -2° | 1.6
3: C1-C2-N3-C4 107°; N3-C4-C5-O6 -61°; C4-C5-O6-C7 179°; N3-C4-O8-C9 0° | 3.2
4: C1-C2-N3-C4 145°; N3-C4-C5-O6 61°; C4-C5-O6-C7 -178°; N3-C4-O8-C9 1° | 4.9
5: C1-C2-N3-C4 92°; N3-C4-C5-O6 114°; C4-C5-O6-C7 -68°; N3-C4-O8-C9 -3° | 8.1